# Calculated proton affinities of CSCNC(=O)C(C)N (isolated molecules, 298.15 K, ±0.5 kcal/mol)

{"ion_formed": "CSCNC(=O)C(C)[NH3+]", "atom": "N", "proton_affinity_kcal_per_mol": 220.2}
{"ion_formed": "CSCNC(=[OH+])C(C)N", "atom": "O", "proton_affinity_kcal_per_mol": 219.9}